# Computed conformers of CP(C)CBC(F)(F)F (gas phase, atoms numbered as in the SMILES, hydrogens last, from a machine-learned potential, ±0.1 kcal/mol)

conformer,shape,ΔE (kcal/mol)
1,C1-P2-C4-B5 -73°; P2-C4-B5-C6 -101°; C4-B5-C6-F7 138°,0.00
2,C1-P2-C4-B5 171°; P2-C4-B5-C6 -101°; C4-B5-C6-F7 120°,0.83